# Enthalpies of homolysis of 2-(4-pyridyl)furan, c1coc(-c2ccncc2)c1, calculated (isolated molecules, 298.15 K, from a machine-learned potential, ±0.02 eV)

| bond | radicals formed | enthalpy of homolysis (eV) |
| --- | --- | --- |
| C-H | [c]1cc(-c2ccco2)ccn1 + hydrogen atom, [H] | 4.661 |
| C-H | [c]1cnccc1-c1ccco1 + hydrogen atom, [H] | 4.913 |
| C-H | [c]1ccoc1-c1ccncc1 + hydrogen atom, [H] | 5.195 |
| C-H | [c]1ccc(-c2ccncc2)o1 + hydrogen atom, [H] | 5.206 |
| C-H | [c]1coc(-c2ccncc2)c1 + hydrogen atom, [H] | 5.211 |
| C-C | [c]1ccco1 + [c]1ccncc1 | 5.517 |